# Enthalpies of isomers (calculated, gas phase, 298.15 K)

## C4H4N2S (±1.4 kJ/mol)

isomer: ΔH relative to the lowest isomer listed (kJ/mol)
C=Cc1ncns1: 0.0
Sc1ccnnc1: 64.1
C=Cc1nncs1: 65.8
C=Cc1csnn1: 84.0
C=Cc1cnns1: 88.6

## C14H24N4O (±1.2 kJ/mol)

C1CCC[C@@H]2[C@@H](CC1)CCN2CCCc1nnno1: 0.0
C1CCC[C@@H]2[C@H](CC1)CCN2CCCc1nnno1: 6.7

## C7H8O (±1.5 kJ/mol)

c1cc(C2CC2)co1: 0.0
O[C@@H]1[C@H]2C=CC=C[C@@H]12: 11.3
C#C[C@@H]1CCCC1=O: 17.4
C=CC1C=COC=C1: 25.6
CC#C/C=C/C(C)=O: 40.2
CC#C/C(C)=C\C=O: 50.2
C#C[C@@H]1C[C@H]1C(C)=O: 83.5
C#CC[C@@H]1CCC1=O: 89.9
C#C/C(=C\O)C1CC1: 138.0
C=C[C@@H]1C=C1C(C)=O: 146.4
C#C[C@@H]1C[C@H]1/C=C\O: 151.7
CC#C[C@@H]1[C@H]2[C@@H](O)[C@@H]12: 222.8

## C14H15F3O (±1.2 kJ/mol)

CO[C@@H]1CCC=C[C@H]1c1ccc(C(F)(F)F)cc1: 0.0
CO[C@@H]1CCC=C[C@@H]1c1ccc(C(F)(F)F)cc1: 5.8

## C7H12OS2 (±0.8 kJ/mol)

CS/C=C(\C1CC1)[S@@](C)=O: 0.0
CS/C=C(/C1CC1)[S@@](C)=O: 12.8

## C6H7FO4 (±2 kJ/mol)

CC(=O)O[C@@H](O)/C=C/C(=O)F: 0.0
O=C(O)CC(=O)CC(=O)CF: 12.4
CC(=O)OC(=O)CC(=O)CF: 14.1
COC(=O)[C@@H]1COC(=O)[C@H]1F: 22.9

## C6H13NO3Si (±2 kJ/mol)

C[Si](C)(C)N[C@@H](C=O)C(=O)O: 0.0
C[C@@H](C[SiH3])OC(=O)CC(N)=O: 109.9
CC(=O)N[C@@H](C[SiH3])OC(C)=O: 116.4
CN(CCC(=O)O)C(=O)C[SiH3]: 132.3
CC(=O)NC[C@@H]([SiH3])OC(C)=O: 147.5
COC(=O)CN(C)C(=O)C[SiH3]: 178.9
C[Si](C)(C)[C@@H](CC(=O)O)N=O: 235.7
COC(=O)C/N=C(\C[SiH3])OC: 251.1
C[Si](C)(C)CC(=O)C[N+](=O)[O-]: 337.9
C[Si](C)(C)C[C@@H](C=O)[N+](=O)[O-]: 367.4
C[Si](C)(C)/C=C/[C@@H](O)[N+](=O)[O-]: 391.2
C[Si](C)(C)[C@@H](O)/C=C/[N+](=O)[O-]: 416.1

## C7H9ClO2 (±0.8 kJ/mol)

O=C1[C@@H](Cl)CC[C@@H]1[C@H]1CO1: 0.0
O=C1[C@@H](Cl)CC[C@@H]1[C@@H]1CO1: 1.3
O=C1[C@H](Cl)CC[C@@H]1[C@@H]1CO1: 2.5
O=C1[C@H](Cl)CC[C@@H]1[C@H]1CO1: 4.6